Bond dissociation enthalpies (calculated, isolated molecules, 298.15 K, some bonds left out, from a machine-learned potential, ±0.5 kcal/mol)

**C[Si](C)(C)CBCN**

bond: radicals formed | bond dissociation enthalpy (kcal/mol)
C-H: C[Si](C)(C)CB[CH]N + [H] | 73.4
C-N: [CH2]BC[Si](C)(C)C + [NH2] | 77.5
C-Si: C[Si](C)C + [CH2]BCN | 90.0
C-Si: [CH3] + C[Si](C)CBCN | 92.4
C-B: [BH]C[Si](C)(C)C + [CH2]N | 94.3
C-H: C[Si](C)(C)[CH]BCN + [H] | 97.5
N-H: C[Si](C)(C)CBC[NH] + [H] | 98.0
C-H: [CH2][Si](C)(C)CBCN + [H] | 101.4
B-H: C[Si](C)(C)C[B]CN + [H] | 104.4
C-B: [CH2][Si](C)(C)C + [BH]CN | 107.7

**Nc1ccc(-c2cccnc2N)cc1**

N-H: [NH]c1ccc(-c2cccnc2N)cc1 + [H] | 90.3
N-H: [NH]c1ncccc1-c1ccc(N)cc1 + [H] | 95.0
C-N: Nc1ccc(-c2[c]nccc2)cc1 + [NH2] | 104.1
C-N: [NH2] + Nc1ncccc1-c1cc[c]cc1 | 104.6
C-H: Nc1ccc(-c2cc[c]nc2N)cc1 + [H] | 107.5
C-H: Nc1ccc(-c2[c]ccnc2N)cc1 + [H] | 112.2
C-H: Nc1c[c]c(-c2cccnc2N)cc1 + [H] | 112.5
C-H: Nc1[c]cc(-c2cccnc2N)cc1 + [H] | 113.1
C-H: Nc1ccc(-c2c[c]cnc2N)cc1 + [H] | 114.2
C-C: Nc1cc[c]cc1 + Nc1[c]cccn1 | 119.4

**O=S(=O)(CO)NCO**

C-S: O=[S](=O)NCO + [CH2]O | 74.1
N-S: O=[S](=O)CO + [NH]CO | 77.2
C-N: [NH]S(=O)(=O)CO + [CH2]O | 94.0
C-H: O=S(=O)([CH]O)NCO + [H] | 95.1
C-O: [CH2]NS(=O)(=O)CO + [OH] | 96.1
C-O: [CH2]S(=O)(=O)NCO + [OH] | 96.9
C-H: O=S(=O)(CO)N[CH]O + [H] | 98.5
N-H: O=S(=O)(CO)[N]CO + [H] | 109.1
O-H: [O]CNS(=O)(=O)CO + [H] | 109.3
O-H: [O]CS(=O)(=O)NCO + [H] | 109.7

**COC(=O)CC(F)(F)F**

C-O: [CH3] + [O]C(=O)CC(F)(F)F | 89.7
C-C: CO[C]=O + [CH2]C(F)(F)F | 92.6
C-C: [CH2]C(=O)OC + F[C](F)F | 93.4
C-H: [CH2]OC(=O)CC(F)(F)F + [H] | 100.0
C-H: COC(=O)[CH]C(F)(F)F + [H] | 100.1
C-O: C[O] + O=[C]CC(F)(F)F | 100.4
C-F: COC(=O)C[C](F)F + [F] | 126.7

**COC1CCC2(CC(F)(F)F)SCCC2C1**

C-C: COC1CC[C]2SCCC2C1 + [CH2]C(F)(F)F | 80.2
C-O: [CH3] + [O]C1CCC2(CC(F)(F)F)SCCC2C1 | 84.1
C-O: C[O] + FC(F)(F)CC12CC[CH]CC1CCS2 | 86.6
C-H: COC1CCC2(CC(F)(F)F)S[CH]CC2C1 + [H] | 90.4
C-H: [CH2]OC1CCC2(CC(F)(F)F)SCCC2C1 + [H] | 95.1
C-H: CO[C]1CCC2(CC(F)(F)F)SCCC2C1 + [H] | 95.4
C-H: COC1CCC2(CC(F)(F)F)SCC[C]2C1 + [H] | 96.4
C-C: [CH2]C12CCC(OC)CC1CCS2 + F[C](F)F | 96.7
C-H: COC1CCC2(CC(F)(F)F)SC[CH]C2C1 + [H] | 98.1
C-H: COC1C[CH]C2(CC(F)(F)F)SCCC2C1 + [H] | 98.1
C-H: COC1CCC2([CH]C(F)(F)F)SCCC2C1 + [H] | 98.6
C-H: COC1[CH]C2CCSC2(CC(F)(F)F)CC1 + [H] | 99.3
C-H: COC1[CH]CC2(CC(F)(F)F)SCCC2C1 + [H] | 100.0
C-F: COC1CCC2(C[C](F)F)SCCC2C1 + [F] | 125.4

**COC(=O)C1CC(OC(C)=O)C(=O)O1**

C-O: COC(=O)C1C[CH]C(=O)O1 + CC([O])=O | 81.7
C-C: CO[C]=O + CC(=O)OC1C[CH]OC1=O | 89.2
C-H: COC(=O)[C]1CC(OC(C)=O)C(=O)O1 + [H] | 89.4
C-O: [CH3] + CC(=O)OC1CC(C([O])=O)OC1=O | 90.3
C-H: COC(=O)C1C[C](OC(C)=O)C(=O)O1 + [H] | 93.7
C-C: COC(=O)C1CC(O[C]=O)C(=O)O1 + [CH3] | 96.3
C-H: [CH2]C(=O)OC1CC(C(=O)OC)OC1=O + [H] | 98.6
C-H: COC(=O)C1[CH]C(OC(C)=O)C(=O)O1 + [H] | 100.1
C-O: COC(=O)C1CC([O])C(=O)O1 + C[C]=O | 100.2
C-H: [CH2]OC(=O)C1CC(OC(C)=O)C(=O)O1 + [H] | 100.2
C-O: C[O] + CC(=O)OC1CC([C]=O)OC1=O | 101.3

**SN1CCN(Br)CC1**

Br-N: SN1CC[N]CC1 + [Br] | 47.6
N-S: [SH] + BrN1CC[N]CC1 | 62.0
S-H: [S]N1CCN(Br)CC1 + [H] | 70.1
C-H: SN1[CH]CN(Br)CC1 + [H] | 93.6

**CC(O)C(O)c1ccc(Cl)cc1**

C-C: C[CH]O + O[CH]c1ccc(Cl)cc1 | 73.8
C-H: CC(O)[C](O)c1ccc(Cl)cc1 + [H] | 83.9
C-O: CC(O)[CH]c1ccc(Cl)cc1 + [OH] | 86.6
C-C: [CH3] + O[CH]C(O)c1ccc(Cl)cc1 | 89.1
C-H: C[C](O)C(O)c1ccc(Cl)cc1 + [H] | 94.3
C-Cl: CC(O)C(O)c1cc[c]cc1 + [Cl] | 97.0
C-O: C[CH]C(O)c1ccc(Cl)cc1 + [OH] | 98.1
C-C: CC(O)[CH]O + Clc1cc[c]cc1 | 101.8
C-H: [CH2]C(O)C(O)c1ccc(Cl)cc1 + [H] | 102.8
O-H: CC(O)C([O])c1ccc(Cl)cc1 + [H] | 106.7
O-H: CC([O])C(O)c1ccc(Cl)cc1 + [H] | 107.0
C-H: CC(O)C(O)c1[c]cc(Cl)cc1 + [H] | 113.0
C-H: CC(O)C(O)c1c[c]c(Cl)cc1 + [H] | 114.4